Calculated conformers (gas phase, atoms numbered as in the SMILES, hydrogens last, from a machine-learned potential, ±0.4 kJ/mol)

CC(C)O[C@]1(N(C)C)Nc2snnc21

conformer: shape, ΔE (kJ/mol)
- 1: C1-C2-O4-C5 123°; C2-O4-C5-N6 -74°; O4-C5-N6-C7 172°, 0.00
- 2: C1-C2-O4-C5 99°; C2-O4-C5-N6 -174°; O4-C5-N6-C7 74°, 1.51
- 3: C1-C2-O4-C5 -138°; C2-O4-C5-N6 -175°; O4-C5-N6-C7 -57°, 7.43
- 4: C1-C2-O4-C5 98°; C2-O4-C5-N6 -175°; O4-C5-N6-C7 50°, 7.70

CC(C)O[C@]1(S)CN[C@H](C(F)(F)F)[C@H](CCO)C1

- 1: C1-C2-O4-C5 110°; C2-O4-C5-S6 60°; O4-C5-S6-H26 68°; N8-C9-C10-F11 46°; C9-C14-C15-C16 63°; O4 on C5 equatorial; S6 on C5 axial; C10 on C9 axial; C15 on C14 equatorial, 0.00
- 2: C1-C2-O4-C5 -129°; C2-O4-C5-S6 60°; O4-C5-S6-H26 68°; N8-C9-C10-F11 166°; C9-C14-C15-C16 77°; O4 on C5 equatorial; S6 on C5 axial; C10 on C9 axial; C15 on C14 equatorial, 0.33
- 3: C1-C2-O4-C5 -68°; C2-O4-C5-S6 -43°; O4-C5-S6-H26 100°; N8-C9-C10-F11 44°; C9-C14-C15-C16 171°; O4 on C5 equatorial; S6 on C5 axial; C10 on C9 axial; C15 on C14 equatorial, 1.97
- 4: C1-C2-O4-C5 -168°; C2-O4-C5-S6 41°; O4-C5-S6-H26 -78°; N8-C9-C10-F11 -78°; C9-C14-C15-C16 165°; O4 on C5 equatorial; S6 on C5 axial; C10 on C9 axial; C15 on C14 equatorial, 3.32
- 5: C1-C2-O4-C5 -125°; C2-O4-C5-S6 59°; O4-C5-S6-H26 55°; N8-C9-C10-F11 166°; C9-C14-C15-C16 161°, 10.98

CC(C)O[C@]1(S)CN[C@H](C(F)(F)F)[C@@H](CCO)C1

- 1: C1-C2-O4-C5 161°; C2-O4-C5-S6 89°; O4-C5-S6-H26 52°; N8-C9-C10-F11 47°; C9-C14-C15-C16 70°; O4 on C5 axial; S6 on C5 equatorial; C10 on C9 equatorial; C15 on C14 equatorial, 0.00
- 2: C1-C2-O4-C5 -115°; C2-O4-C5-S6 67°; O4-C5-S6-H26 -70°; N8-C9-C10-F11 -178°; C9-C14-C15-C16 -152°, 14.13
- 3: C1-C2-O4-C5 -166°; C2-O4-C5-S6 -87°; O4-C5-S6-H26 -44°; N8-C9-C10-F11 51°; C9-C14-C15-C16 -81°; O4 on C5 equatorial; S6 on C5 axial; C10 on C9 axial; C15 on C14 axial, 15.93
- 4: C1-C2-O4-C5 114°; C2-O4-C5-S6 62°; O4-C5-S6-H26 54°; N8-C9-C10-F11 173°; C9-C14-C15-C16 -73°, 18.33
- 5: C1-C2-O4-C5 -116°; C2-O4-C5-S6 69°; O4-C5-S6-H26 -170°; N8-C9-C10-F11 179°; C9-C14-C15-C16 40°, 19.64

CC(C)O[C@]1(S)CN[C@@H](C(F)(F)F)[C@@H](CCO)C1

- 1: C1-C2-O4-C5 113°; C2-O4-C5-S6 59°; O4-C5-S6-H26 68°; N8-C9-C10-F11 -68°; C9-C14-C15-C16 176°; O4 on C5 equatorial; S6 on C5 axial; C10 on C9 equatorial; C15 on C14 axial, 0.00
- 2: C1-C2-O4-C5 -127°; C2-O4-C5-S6 66°; O4-C5-S6-H26 -176°; N8-C9-C10-F11 76°; C9-C14-C15-C16 -164°; O4 on C5 axial; S6 on C5 equatorial; C10 on C9 axial; C15 on C14 equatorial, 3.13
- 3: C1-C2-O4-C5 108°; C2-O4-C5-S6 63°; O4-C5-S6-H26 -157°; N8-C9-C10-F11 -179°; C9-C14-C15-C16 -100°; O4 on C5 equatorial; S6 on C5 axial; C10 on C9 equatorial; C15 on C14 axial, 6.07
- 4: C1-C2-O4-C5 110°; C2-O4-C5-S6 63°; O4-C5-S6-H26 -154°; N8-C9-C10-F11 -66°; C9-C14-C15-C16 174°; O4 on C5 equatorial; S6 on C5 axial; C10 on C9 equatorial; C15 on C14 axial, 6.40
- 5: C1-C2-O4-C5 -172°; C2-O4-C5-S6 -85°; O4-C5-S6-H26 -145°; N8-C9-C10-F11 175°; C9-C14-C15-C16 172°; O4 on C5 equatorial; S6 on C5 axial; C10 on C9 equatorial; C15 on C14 axial, 7.32

CC(C)O[C@]12CC[C@H](B(O)O)N[C@H]1Cc1cnccc1C2

- 1: C1-C2-O4-C5 120°; C2-O4-C5-C6 -63°; C7-C8-B9-O10 30°; C8-B9-O10-H34 176°; C8-B9-O11-H35 4°; O4 on C5 equatorial; C21 on C5 axial; B9 on C8 axial; C14 on C13 equatorial; hydrogen bond O11-H···N12 2.20 Å, 0.00
- 2: C1-C2-O4-C5 -107°; C2-O4-C5-C6 -68°; C7-C8-B9-O10 -149°; C8-B9-O10-H34 1°; C8-B9-O11-H35 177°; O4 on C5 axial; C21 on C5 equatorial; B9 on C8 equatorial; C14 on C13 axial; hydrogen bond O10-H···N12 2.22 Å, 5.63
- 3: C1-C2-O4-C5 134°; C2-O4-C5-C6 -68°; C7-C8-B9-O10 30°; C8-B9-O10-H34 -3°; C8-B9-O11-H35 1°; O4 on C5 axial; C21 on C5 equatorial; B9 on C8 equatorial; C14 on C13 axial; hydrogen bond O11-H···N12 2.22 Å, 16.08
- 4: C1-C2-O4-C5 -109°; C2-O4-C5-C6 -62°; C7-C8-B9-O10 -109°; C8-B9-O10-H34 180°; C8-B9-O11-H35 3°; hydrogen bond N12-H···O10 2.24 Å, 33.92
- 5: C1-C2-O4-C5 107°; C2-O4-C5-C6 -155°; C7-C8-B9-O10 -140°; C8-B9-O10-H34 -177°; C8-B9-O11-H35 -3°; O4 on C5 equatorial; C21 on C5 axial; B9 on C8 axial; C14 on C13 equatorial, 36.81

CC(C)O[C@]12CC[C@@H](B(O)O)N[C@H]1Cc1cnccc1C2

- 1: C1-C2-O4-C5 116°; C2-O4-C5-C6 -66°; C7-C8-B9-O10 150°; C8-B9-O10-H34 -1°; C8-B9-O11-H35 -177°; hydrogen bond O10-H···N12 2.23 Å, 0.00
- 2: C1-C2-O4-C5 121°; C2-O4-C5-C6 175°; C7-C8-B9-O10 -14°; C8-B9-O10-H34 4°; C8-B9-O11-H35 176°; O4 on C5 axial; C21 on C5 equatorial; B9 on C8 axial; C14 on C13 axial, 16.57
- 3: C1-C2-O4-C5 -117°; C2-O4-C5-C6 175°; C7-C8-B9-O10 169°; C8-B9-O10-H34 176°; C8-B9-O11-H35 -175°; O4 on C5 axial; C21 on C5 equatorial; B9 on C8 axial; C14 on C13 axial, 27.25
- 4: C1-C2-O4-C5 -118°; C2-O4-C5-C6 176°; C7-C8-B9-O10 -70°; C8-B9-O10-H34 177°; C8-B9-O11-H35 -178°; hydrogen bond N12-H···O11 2.26 Å, 30.61